Calculated electron affinities of radicals (isolated molecules, 298.15 K, ±0.5 kcal/mol)

radical	anion	electron affinity (kcal/mol)
[CH2]C(=O)OCC(=O)OC[N+](=O)[O-]	[CH2-]C(=O)OCC(=O)OC[N+](=O)[O-]	55.5
CC(=O)O[CH]C(=O)OC[N+](=O)[O-]	CC(=O)O[CH-]C(=O)OC[N+](=O)[O-]	57.5